Proton affinities, calculated (isolated molecules, 298.15 K, from a machine-learned potential, ±0.5 kcal/mol)

C#CC(=S)CCN

| ion formed | atom | proton affinity (kcal/mol) |
| --- | --- | --- |
| C#CC(=S)CC[NH3+] | N | 222.6 |
| C#CC(=[SH+])CCN | S | 205.2 |

COc1cc(C(N)=O)ccc1NC(C)=O

| ion formed | atom | proton affinity (kcal/mol) |
| --- | --- | --- |
| COc1cc(C(N)=[OH+])ccc1NC(C)=O | O | 218.2 |
| COc1cc(C(N)=O)ccc1NC(C)=[OH+] | O | 213.5 |